Electron affinities of radicals, calculated (gas phase, 298.15 K, machine-learned potential, ±0.5 kcal/mol)

radical	anion	electron affinity (kcal/mol)
[CH2]S(=O)c1cc[nH]n1	[CH2-]S(=O)c1cc[nH]n1	40.3
[CH2]S(=O)c1ccn[nH]1	[CH2-]S(=O)c1ccn[nH]1	55.4
COC1=N[N]C=C1	COc1cc[n-]n1	57.9
COc1cc([S])[nH]n1	COc1cc([S-])[nH]n1	58.4
CSC1=CC(C)=N[N]1	CSc1cc(C)n[n-]1	59.1
COC1=N[N]C(S)=C1	COc1cc(S)[n-]n1	60.2
CSC1=N[N]C(F)=C1	CSc1cc(F)[n-]n1	66.9
CP(C)C1=CC=N[N]1	CP(C)c1ccn[n-]1	68.9
COCC1=N[N]C=C1	COCc1cc[n-]n1	70.2
CS(=O)C1=N[N]C=C1	CS(=O)c1cc[n-]n1	80.8
CS(=O)C1=CC=N[N]1	CS(=O)c1ccn[n-]1	81.0